Vibrations, computed (isolated molecules, harmonic)

C=C/C=C(\CN)C(=O)C(C)C, C9H15NO

Harmonic vibrations (cm^-1): 38, 59, 76, 120, 129, 169, 207, 227, 239, 247, 279, 309, 320, 376, 404, 408, 468, 566, 650, 682, 742, 772, 855, 902, 917, 928, 939, 944, 975, 984, 1010, 1019, 1106, 1108, 1128, 1160, 1196, 1210, 1278, 1323, 1328, 1353, 1376, 1395, 1400, 1417, 1423, 1460, 1493, 1496, 1497, 1508, 1520, 1632, 1660, 1681, 1711, 3037, 3046, 3056, 3078, 3115, 3122, 3124, 3124, 3135, 3147, 3163, 3191, 3246, 3499, 3586
Zero-point energy: 142.2 kcal/mol
Entropy at 298.15 K (vibrations below 60 cm^-1 counted as 60): 469.2 J/(mol K)
Rotational constants (GHz): 1.304, 0.766, 0.531

C=C/C=C(/CN)C(=O)C1CCC1, C10H15NO

Harmonic vibrations (cm^-1): 30, 58, 91, 115, 121, 145, 158, 191, 255, 273, 301, 312, 344, 405, 478, 557, 574, 618, 678, 722, 772, 799, 843, 881, 919, 924, 940, 942, 956, 970, 1002, 1015, 1031, 1047, 1059, 1119, 1143, 1167, 1179, 1209, 1233, 1249, 1260, 1261, 1277, 1283, 1299, 1318, 1359, 1394, 1419, 1462, 1485, 1493, 1515, 1518, 1632, 1657, 1682, 1737, 3004, 3057, 3062, 3068, 3080, 3086, 3115, 3124, 3127, 3143, 3144, 3214, 3244, 3502, 3592
Zero-point energy: 146.4 kcal/mol
Entropy at 298.15 K (vibrations below 60 cm^-1 counted as 60): 469.4 J/(mol K)
Rotational constants (GHz): 1.250, 0.610, 0.490